## Conformers, calculated (gas phase, atoms numbered as in the SMILES, hydrogens last, ±0.004 eV)

### O=C(CCCl)NC[C@H]1CO1

| conformer | shape | relative energy (eV) |
| --- | --- | --- |
| 1 | O1-C2-C3-C4 52°; C2-C3-C4-Cl5 68°; O1-C2-N6-C7 -8°; C2-N6-C7-C8 -106°; N6-C7-C8-C9 -140° | 0.000 |
| 2 | O1-C2-C3-C4 -50°; C2-C3-C4-Cl5 -70°; O1-C2-N6-C7 -3°; C2-N6-C7-C8 -91°; N6-C7-C8-C9 -143° | 0.013 |
| 3 | O1-C2-C3-C4 57°; C2-C3-C4-Cl5 67°; O1-C2-N6-C7 -6°; C2-N6-C7-C8 -82°; N6-C7-C8-C9 94° | 0.028 |
| 4 | O1-C2-C3-C4 -21°; C2-C3-C4-Cl5 177°; O1-C2-N6-C7 -9°; C2-N6-C7-C8 -91°; N6-C7-C8-C9 -139° | 0.029 |
| 5 | O1-C2-C3-C4 0°; C2-C3-C4-Cl5 -180°; O1-C2-N6-C7 -8°; C2-N6-C7-C8 -88°; N6-C7-C8-C9 -139° | 0.029 |

### O=C(CCCl)NCCc1ccccc1

| conformer | shape | relative energy (eV) |
| --- | --- | --- |
| 1 | O1-C2-C3-C4 -44°; C2-C3-C4-Cl5 -70°; O1-C2-N6-C7 7°; C2-N6-C7-C8 86°; N6-C7-C8-C9 61° | 0.000 |
| 2 | O1-C2-C3-C4 -48°; C2-C3-C4-Cl5 -70°; O1-C2-N6-C7 -5°; C2-N6-C7-C8 -77°; N6-C7-C8-C9 -59° | 0.049 |
| 3 | O1-C2-C3-C4 -5°; C2-C3-C4-Cl5 180°; O1-C2-N6-C7 -10°; C2-N6-C7-C8 -75°; N6-C7-C8-C9 -57° | 0.055 |
| 4 | O1-C2-C3-C4 -114°; C2-C3-C4-Cl5 -78°; O1-C2-N6-C7 9°; C2-N6-C7-C8 67°; N6-C7-C8-C9 50° | 0.057 |

### O=C(CCCl)NCS

| conformer | shape | relative energy (eV) |
| --- | --- | --- |
| 1 | O1-C2-C3-C4 53°; C2-C3-C4-Cl5 67°; O1-C2-N6-C7 -8°; C2-N6-C7-S8 -77°; N6-C7-S8-H16 67° | 0.000 |
| 2 | O1-C2-C3-C4 -49°; C2-C3-C4-Cl5 -69°; O1-C2-N6-C7 -5°; C2-N6-C7-S8 -76°; N6-C7-S8-H16 70° | 0.010 |
| 3 | O1-C2-C3-C4 -18°; C2-C3-C4-Cl5 180°; O1-C2-N6-C7 -10°; C2-N6-C7-S8 -74°; N6-C7-S8-H16 71° | 0.023 |

### O=C(CCCl)NC[SiH3]

| conformer | shape | relative energy (eV) |
| --- | --- | --- |
| 1 | O1-C2-C3-C4 63°; C2-C3-C4-Cl5 67°; O1-C2-N6-C7 -8°; C2-N6-C7-Si8 -86° | 0.000 |
| 2 | O1-C2-C3-C4 57°; C2-C3-C4-Cl5 66°; O1-C2-N6-C7 -6°; C2-N6-C7-Si8 -102° | 0.003 |
| 3 | O1-C2-C3-C4 -55°; C2-C3-C4-Cl5 -69°; O1-C2-N6-C7 4°; C2-N6-C7-Si8 -135° | 0.013 |
| 4 | O1-C2-C3-C4 -41°; C2-C3-C4-Cl5 177°; O1-C2-N6-C7 1°; C2-N6-C7-Si8 93° | 0.041 |
| 5 | O1-C2-C3-C4 -3°; C2-C3-C4-Cl5 -180°; O1-C2-N6-C7 3°; C2-N6-C7-Si8 96° | 0.043 |

### O=C(CCCl)NCc1ccc(F)cc1

| conformer | shape | relative energy (eV) |
| --- | --- | --- |
| 1 | O1-C2-C3-C4 53°; C2-C3-C4-Cl5 67°; O1-C2-N6-C7 -6°; C2-N6-C7-C8 -98°; N6-C7-C8-C9 58° | 0.000 |
| 2 | O1-C2-C3-C4 60°; C2-C3-C4-Cl5 66°; O1-C2-N6-C7 -9°; C2-N6-C7-C8 -86°; N6-C7-C8-C9 -98° | 0.010 |
| 3 | O1-C2-C3-C4 -8°; C2-C3-C4-Cl5 179°; O1-C2-N6-C7 -8°; C2-N6-C7-C8 -87°; N6-C7-C8-C9 -100° | 0.046 |
| 4 | O1-C2-C3-C4 -24°; C2-C3-C4-Cl5 177°; O1-C2-N6-C7 -7°; C2-N6-C7-C8 -92°; N6-C7-C8-C9 -114° | 0.047 |

### O=C(CCF)NCC(F)(F)F

| conformer | shape | relative energy (eV) |
| --- | --- | --- |
| 1 | O1-C2-C3-C4 136°; C2-C3-C4-F5 72°; O1-C2-N6-C7 -4°; C2-N6-C7-C8 -106°; N6-C7-C8-F9 61° | 0.000 |
| 2 | O1-C2-C3-C4 -135°; C2-C3-C4-F5 -70°; O1-C2-N6-C7 -3°; C2-N6-C7-C8 -106°; N6-C7-C8-F9 -179° | 0.008 |
| 3 | O1-C2-C3-C4 55°; C2-C3-C4-F5 68°; O1-C2-N6-C7 0°; C2-N6-C7-C8 111°; N6-C7-C8-F9 59° | 0.019 |
| 4 | O1-C2-C3-C4 66°; C2-C3-C4-F5 67°; O1-C2-N6-C7 -2°; C2-N6-C7-C8 117°; N6-C7-C8-F9 -61° | 0.021 |
| 5 | O1-C2-C3-C4 51°; C2-C3-C4-F5 69°; O1-C2-N6-C7 -4°; C2-N6-C7-C8 -111°; N6-C7-C8-F9 62° | 0.037 |